Geometry and vibrations, calculated (gas phase, Å, at the energy minimum)

C(=C/c1nccc2nnccc12)/Cn1cnnc1Sc1nnc[nH]1, C14H11N9S

Vibrational wavenumbers, cm⁻¹: 17, 26, 57, 68, 78, 97, 105, 134, 158, 180, 186, 196, 226, 248, 268, 292, 326, 366, 396, 414, 456, 479, 495, 508, 523, 543, 556, 588, 645, 659, 662, 684, 691, 702, 739, 755, 776, 807, 834, 841, 845, 846, 866, 880, 896, 940, 963, 968, 983, 990, 995, 1001, 1011, 1030, 1033, 1055, 1067, 1093, 1112, 1130, 1168, 1201, 1214, 1217, 1239, 1256, 1275, 1296, 1322, 1336, 1358, 1386, 1400, 1404, 1418, 1428, 1442, 1462, 1482, 1485, 1497, 1508, 1524, 1548, 1584, 1614, 1643, 1710, 3055, 3099, 3154, 3175, 3194, 3202, 3222, 3225, 3275, 3281, 3464
Zero-point energy: 159.0 kcal/mol
Entropy at 298.15 K (vibrations below 60 cm^-1 counted as 60): 586.0 J/(mol K)
Rotational constants (GHz): 0.339, 0.273, 0.208

35
C14H11N9S
N -0.861 -1.250 -2.971
H 1.619 -1.162 3.490
H -3.038 -2.477 -0.908
S -1.180 1.145 2.088
N -4.177 -0.019 -0.017
C 0.192 -1.058 -2.124
N -1.966 -1.759 -2.510
C 0.148 -1.390 -0.758
N 0.042 2.393 -0.039
C 1.313 -1.490 1.468
H -1.777 1.953 -0.759
C 1.372 -0.481 -2.645
H 3.203 2.227 0.429
C -1.058 -1.929 -0.285
N -3.389 -0.020 1.120
H 1.658 1.180 3.463
H 1.017 -2.510 1.687
C 1.634 -0.713 2.504
H -3.953 0.966 -1.883
N 1.327 2.692 -0.443
C -3.604 0.776 -0.884
C 2.128 2.182 0.449
N 2.390 -0.564 -0.461
C 1.991 0.749 2.519
C 1.305 -1.114 0.039
H 1.420 -0.222 -3.692
C 2.412 -0.256 -1.790
C 0.132 1.703 1.076
H 3.072 0.875 2.474
N 1.437 1.539 1.431
C -2.388 0.786 0.876
H 3.329 0.197 -2.140
C -2.071 -2.093 -1.195
H -1.206 -2.181 0.756
N -2.473 1.325 -0.365

C(=C\c1nccc2nnccc12)/Cn1cnnc1Sc1nnc[nH]1, C14H11N9S

Vibrational wavenumbers, cm⁻¹: 9, 28, 30, 49, 67, 81, 88, 96, 134, 162, 180, 210, 231, 248, 281, 290, 314, 336, 398, 408, 451, 469, 478, 509, 513, 517, 563, 581, 635, 657, 675, 690, 693, 707, 725, 738, 782, 811, 835, 849, 856, 859, 874, 882, 907, 955, 963, 969, 992, 996, 1007, 1012, 1026, 1031, 1053, 1062, 1092, 1101, 1121, 1125, 1164, 1206, 1209, 1213, 1230, 1277, 1293, 1303, 1322, 1334, 1357, 1366, 1387, 1390, 1400, 1417, 1424, 1453, 1479, 1489, 1501, 1511, 1529, 1535, 1582, 1608, 1643, 1700, 3080, 3139, 3168, 3180, 3190, 3205, 3220, 3221, 3267, 3280, 3570
Zero-point energy: 159.0 kcal/mol
Entropy at 298.15 K (vibrations below 60 cm^-1 counted as 60): 600.3 J/(mol K)
Rotational constants (GHz): 0.364, 0.163, 0.127

35
C14H11N9S
N -0.379 -3.236 0.775
H 2.192 3.232 -2.129
C -1.245 -2.832 -0.334
N 0.628 4.441 -1.558
H -2.084 -3.525 -0.369
C 2.610 -1.372 -0.084
H -1.755 -3.543 2.395
C -3.254 2.433 0.127
H -2.956 4.553 -0.049
N 3.083 -1.107 1.161
C -0.733 -3.470 2.067
C -2.558 3.562 -0.205
N 1.424 -3.448 2.025
N -2.786 1.172 -0.063
C -1.271 3.411 -0.763
N 0.321 -3.596 2.834
H -0.666 -2.946 -1.246
N 2.736 -0.331 -0.865
C -0.761 2.112 -0.962
H 1.053 1.096 -1.649
N -0.574 4.544 -1.074
C -1.710 -1.417 -0.166
C 0.540 2.032 -1.484
H -2.545 -1.230 0.499
C -1.124 -0.382 -0.774
C 0.984 -3.227 0.807
C 3.496 0.185 1.095
H 3.030 -1.741 1.946
C -1.591 1.004 -0.589
H -4.240 2.497 0.564
H 3.909 0.724 1.929
S 1.999 -2.932 -0.586
C 1.181 3.215 -1.751
H -0.270 -0.549 -1.420
N 3.315 0.671 -0.105

C(=C/c1ncccn1)/c1cccnc1, C11H9N3

Vibrational wavenumbers, cm⁻¹: 25, 36, 75, 140, 165, 238, 270, 394, 402, 407, 446, 530, 558, 578, 631, 641, 720, 732, 761, 796, 813, 824, 839, 901, 949, 973, 1000, 1002, 1004, 1008, 1009, 1043, 1061, 1093, 1112, 1135, 1183, 1211, 1224, 1248, 1268, 1280, 1326, 1369, 1425, 1452, 1468, 1474, 1512, 1603, 1614, 1618, 1636, 1690, 3146, 3172, 3175, 3175, 3178, 3181, 3191, 3208, 3221
Zero-point energy: 112.3 kcal/mol
Entropy at 298.15 K (vibrations below 60 cm^-1 counted as 60): 434.4 J/(mol K)
Rotational constants (GHz): 1.644, 0.432, 0.372

23
C11H9N3
C 0.239 -1.921 -0.316
H -2.870 2.551 2.592
N 1.135 1.167 -2.249
C -1.126 1.637 1.702
C 2.465 1.035 -2.302
H -4.176 0.409 2.382
C 0.455 0.222 -1.606
H 0.527 -2.941 -0.545
C 2.420 -1.023 -1.095
C -3.151 0.482 2.040
H -0.622 0.336 -1.589
C -0.806 -1.772 0.514
H 3.000 1.820 -2.820
H 2.917 -1.878 -0.656
C -2.436 1.663 2.159
C -1.359 -0.533 1.078
H -1.329 -2.661 0.841
N -2.626 -0.623 1.511
C 1.040 -0.888 -0.987
H -0.490 2.511 1.771
N -0.578 0.552 1.164
H 4.223 -0.105 -1.840
C 3.148 -0.040 -1.752

C(=C/c1ncccn1)/c1cnc2c(c1)CCOC2, C14H13N3O

Vibrational wavenumbers, cm⁻¹: 16, 27, 49, 100, 117, 132, 184, 205, 250, 315, 340, 361, 401, 407, 439, 442, 478, 504, 548, 571, 593, 631, 641, 709, 734, 748, 765, 786, 812, 839, 873, 891, 926, 951, 954, 988, 1003, 1004, 1008, 1008, 1024, 1034, 1092, 1098, 1112, 1147, 1170, 1202, 1216, 1228, 1232, 1248, 1267, 1272, 1286, 1308, 1321, 1330, 1367, 1381, 1414, 1426, 1442, 1469, 1475, 1477, 1490, 1508, 1513, 1602, 1609, 1617, 1649, 1685, 2986, 2989, 3035, 3079, 3114, 3120, 3144, 3158, 3171, 3177, 3186, 3190, 3221
Zero-point energy: 155.9 kcal/mol
Entropy at 298.15 K (vibrations below 60 cm^-1 counted as 60): 499.2 J/(mol K)
Rotational constants (GHz): 0.862, 0.239, 0.200

31
C14H13N3O
H -0.975 -3.213 -1.398
C -2.863 0.977 0.240
H 2.438 1.433 -0.794
C 2.540 0.560 -0.147
C -2.159 -0.826 -1.415
H 2.404 0.899 0.883
C 1.822 -1.816 -0.526
C -2.708 2.648 2.326
C -0.293 -2.415 -1.129
C 1.487 -0.462 -0.485
H 3.712 -2.573 -1.164
C -1.844 1.571 2.182
N 0.957 -2.779 -0.855
N -3.761 1.974 0.298
C 3.228 -2.265 -0.228
H -3.994 0.153 -1.370
H -2.550 -1.446 -2.214
H 4.686 0.606 0.136
O 3.997 -1.269 0.414
H 3.198 -3.127 0.434
C -0.758 -1.098 -1.073
C 3.925 -0.044 -0.290
N -1.909 0.735 1.149
H -1.076 1.366 2.917
H -4.389 3.607 1.376
H 4.162 -0.210 -1.348
H -0.121 0.929 -0.752
H -2.643 3.322 3.167
C -3.020 0.073 -0.906
C -3.667 2.801 1.337
C 0.174 -0.111 -0.763

C(=C\c1ncccn1)/c1cnc2c(c1)CCOC2, C14H13N3O

Vibrational wavenumbers, cm⁻¹: 20, 38, 58, 79, 117, 150, 159, 208, 246, 251, 335, 361, 372, 404, 432, 459, 482, 496, 509, 561, 593, 636, 642, 677, 733, 749, 795, 804, 811, 886, 889, 896, 924, 948, 955, 991, 1004, 1006, 1008, 1011, 1024, 1033, 1094, 1099, 1109, 1152, 1176, 1204, 1218, 1227, 1241, 1248, 1271, 1284, 1301, 1318, 1320, 1335, 1350, 1375, 1382, 1416, 1442, 1460, 1470, 1475, 1490, 1508, 1512, 1602, 1609, 1619, 1647, 1690, 2987, 2991, 3038, 3084, 3116, 3120, 3160, 3169, 3172, 3173, 3177, 3195, 3222
Zero-point energy: 155.8 kcal/mol
Entropy at 298.15 K (vibrations below 60 cm^-1 counted as 60): 504.6 J/(mol K)
Rotational constants (GHz): 1.588, 0.148, 0.136

31
C14H13N3O
H 1.076 0.710 0.761
C 3.316 -0.349 -3.179
C 4.639 0.277 -1.365
H 3.656 -1.391 -3.241
C -1.404 -0.298 0.012
C 1.039 0.285 -0.234
C 2.187 0.272 -1.011
C -0.148 -0.256 -0.731
C 2.103 -0.287 -2.289
C -5.069 -0.504 1.989
H 5.572 0.791 -1.151
H 3.494 1.913 -0.599
H 4.778 -0.793 -1.170
C -4.052 0.516 3.854
C 3.500 0.824 -0.523
H 3.647 0.568 0.528
H -5.914 -0.939 1.471
H -4.059 0.915 4.861
O 4.367 0.484 -2.738
H -2.253 -0.737 -0.499
C -0.104 -0.795 -2.020
H 3.045 -0.024 -4.181
C -2.876 0.080 1.958
N -2.889 0.574 3.206
N -3.924 -0.461 1.318
H -6.132 -0.060 3.819
C -1.591 0.152 1.261
C -5.195 -0.020 3.286
H -1.000 -1.231 -2.447
N 0.984 -0.817 -2.787
H -0.794 0.601 1.838

C(=C\c1nccnn1)/c1ccncn1, C9H7N5

Vibrational wavenumbers, cm⁻¹: 38, 58, 77, 107, 196, 219, 257, 296, 370, 372, 494, 499, 568, 588, 640, 683, 715, 780, 818, 847, 868, 877, 906, 919, 982, 1004, 1006, 1018, 1022, 1026, 1073, 1096, 1109, 1147, 1188, 1197, 1230, 1280, 1329, 1339, 1349, 1396, 1421, 1452, 1505, 1572, 1590, 1596, 1623, 1696, 3177, 3178, 3186, 3190, 3207, 3210, 3214
Zero-point energy: 96.9 kcal/mol
Entropy at 298.15 K (vibrations below 60 cm^-1 counted as 60): 437.2 J/(mol K)
Rotational constants (GHz): 2.961, 0.278, 0.254

21
C9H7N5
H -0.479 -5.639 0.025
H 0.121 4.815 -1.550
C 0.147 1.790 -0.061
H 0.283 -0.280 1.675
C 0.028 2.710 -1.100
C -0.103 -1.995 0.403
N -0.362 -2.412 -0.852
N -0.123 -4.098 1.327
H -0.241 0.052 -1.326
N 0.471 4.467 0.449
H -0.190 2.390 -2.108
C -0.499 -3.716 -0.986
N 0.421 2.196 1.189
H -0.708 -4.100 -1.976
C -0.025 0.358 -0.310
H 0.784 3.826 2.378
C 0.201 4.050 -0.788
N 0.016 -2.784 1.478
C 0.565 3.503 1.369
C -0.376 -4.567 0.113
C 0.070 -0.566 0.655